## Electron affinities of radicals, computed (gas phase, 298.15 K, from a machine-learned potential, ±0.6 kcal/mol)

radical: anion, electron affinity (kcal/mol)
- C=C[C](C#N)CC(C=C)OC(C)=O: C=C[C-](C#N)CC(C=C)OC(C)=O, 42.9
- [CH2]C(=O)OC(C=C)CC(C#N)C=C: C=CC(C#N)CC(C=C)OC([CH2-])=O, 52.3
- CS(=O)NC(=S)[N]c1cccs1: CS(=O)NC(=S)[N-]c1cccs1, 74.0
- CS(=O)[N]C(=S)Nc1cccs1: CS(=O)[N-]C(=S)Nc1cccs1, 81.1